Tautomers (computed, gas phase, 298.15 K, ±1 kcal/mol)

tautomer A: tautomer B; ΔH (A to B) (kcal/mol); ΔG (A to B) (kcal/mol); B at equilibrium (%)
COC1CCCc2c(C=Nc3ccc(N)cc3C(=N)O)ncnc21: COC1CCCc2c(C=Nc3ccc(N)cc3C(N)=O)ncnc21; -10.8; -11.3; >99